**Reaction energies, computed (isolated molecules, 298.15 K, ±0.7 kcal/mol)**

reaction: type | reaction enthalpy (kcal/mol)
COC(=O)CC=CC(=O)CC(=O)O = COC(=O)CC=CC(C)=O + carbon dioxide (O=C=O): loss of carbon dioxide | -9.2
CC(=O)N1CCOC(C#N)C1 + water (O) = CC(=O)N1CCOC(C(N)=O)C1: addition of water to the C≡N bond | -23.4